# Reaction enthalpies from bond strengths (calculated, gas phase, 298.15 K, bond dissociation enthalpies in kJ/mol, ±2 kJ/mol)

O=[N+]([O-])c1cccc(CO)c1 + CCl → C + O=[N+]([O-])c1cccc(CO)c1Cl: ΔH 5.8 kJ/mol
  broken: H-C in O=[N+]([O-])c1cccc(CO)c1 483.0, C-Cl in CCl 349.7
  formed: H-C in C 438.0, C-Cl in O=[N+]([O-])c1cccc(CO)c1Cl 388.9